**Enthalpies of homolysis, calculated (isolated molecules, 298.15 K, machine-learned potential, ±1.8 kJ/mol)**

C=C=CNC(C)=O:

| bond | radicals formed | enthalpy of homolysis (kJ/mol) |
| --- | --- | --- |
| C-H | [CH2]C(=O)NC=C=C + hydrogen atom ([H]) | 410 |
| N-H | C=C=C[N]C(C)=O + hydrogen atom ([H]) | 397 |
| C-H | C=C=[C]NC(C)=O + hydrogen atom ([H]) | 384 |
| C-C | C=C=CN[C]=O + methyl radical ([CH3]) | 372 |
| C-H | [CH]=C=CNC(C)=O + hydrogen atom ([H]) | 358 |
| C-N | [CH]=C=C + CC([NH])=O | 358 |
| C-N | C=C=C[NH] + acetyl radical (C[C]=O) | 344 |

C=C=COC:

| bond | radicals formed | enthalpy of homolysis (kJ/mol) |
| --- | --- | --- |
| C-H | [CH2]OC=C=C + hydrogen atom ([H]) | 410 |
| C-H | C=C=[C]OC + hydrogen atom ([H]) | 404 |
| C-H | [CH]=C=COC + hydrogen atom ([H]) | 366 |
| C-O | [CH]=C=C + methoxy radical (C[O]) | 317 |
| C-O | C=C=C[O] + methyl radical ([CH3]) | 264 |